Relaxed molecules: calculated positions (Å); atoms in no particular order

Positions:
C1 -0.260 0.147 1.817
H2 -0.721 -0.826 1.902
C3 -2.266 -1.913 -4.067
S4 3.385 1.644 0.566
H5 -3.755 -3.492 -3.979
H6 3.683 3.064 3.853
C7 4.104 2.605 1.790
H8 -0.355 0.497 -1.697
C9 3.400 2.535 2.956
H10 -3.579 -3.011 -1.282
C11 2.121 1.123 1.617
O12 -1.641 -1.146 -3.134
C13 -3.133 -2.772 -3.479
C14 -2.122 -1.527 -1.917
H15 -1.986 -1.731 -5.087
C16 1.069 0.215 1.119
C17 -3.040 -2.522 -2.074
H18 1.413 -0.714 0.683
H19 -0.416 0.799 2.664
C20 -1.619 -0.862 -0.738
H21 5.004 3.159 1.585
H22 1.587 1.484 3.671
H23 -0.202 1.868 0.458
C24 -0.726 0.136 -0.744
C25 2.265 1.684 2.856
C26 -0.181 0.786 0.465
H27 -2.027 -1.227 0.197

SMILES: C(=C\[C@H]1C[C@@H]1c1cccs1)/c1ccco1

Positions:
H1 -3.588 -0.924 2.030
H2 -1.281 -2.509 0.387
S3 -2.671 -1.548 2.780
H4 -1.075 0.899 2.970
C5 -1.227 -0.939 1.859
C6 1.414 1.077 -0.989
C7 -1.097 0.577 1.929
H8 0.210 2.146 1.227
H9 0.007 -1.273 -1.358
C10 0.157 0.587 -0.267
C11 0.146 1.056 1.184
H12 0.918 -1.374 0.137
C13 1.402 0.794 -2.458
H14 -0.717 1.023 -0.770
H15 3.117 -0.422 -2.563
H16 -1.988 1.024 1.476
H17 2.235 -0.130 -4.160
H18 -0.384 -1.391 2.388
H19 2.295 0.614 -0.534
C20 0.026 -0.931 -0.323
C21 2.296 0.040 -3.095
H22 -2.114 -1.038 -0.087
C23 -1.218 -1.421 0.413
H24 0.589 1.239 -3.025
H25 1.041 0.667 1.684
H26 1.504 2.156 -0.833

SMILES: C=CC[C@@H]1CC[C@@H](S)CC1

Positions:
C1 -1.050 0.017 0.253
H2 0.479 2.557 0.186
C3 -1.260 -0.449 -1.118
N4 1.354 0.658 0.403
H5 -1.546 -1.174 -3.245
H6 1.968 2.292 -0.718
C7 0.404 -0.145 0.681
H8 -1.333 1.066 0.328
H9 1.038 -3.203 2.673
H10 0.453 1.575 -1.290
C11 0.861 -2.324 2.105
C12 0.695 -1.318 1.461
H13 -1.687 -0.550 0.931
C14 -1.410 -0.832 -2.249
C15 1.039 1.828 -0.405

SMILES: C#CC/C(C#C)=N\C

Positions:
H1 -3.252 0.159 -0.330
C2 -2.721 0.545 -1.186
Cl3 1.166 -3.479 2.075
C4 0.500 -2.227 1.100
O5 -0.692 -0.286 -0.355
H6 1.166 0.686 2.030
H7 2.293 -1.738 0.126
H8 0.873 -0.602 -1.657
H9 1.335 2.423 1.652
C10 -1.410 0.390 -1.315
C11 1.237 -1.532 0.239
S12 1.635 1.124 -0.268
O13 1.106 2.135 -1.216
H14 -0.830 0.784 -2.138
C15 0.906 1.478 1.330
C16 0.674 -0.434 -0.593
H17 -0.555 -2.061 1.243
H18 -3.264 1.075 -1.949
H19 -0.170 1.564 1.210

SMILES: C=CO[C@H](/C=C/Cl)[S@](C)=O